Distorted molecules: computed positions (Å) and forces (eV/Å, ±0.009); atoms in the order of the SMILES, hydrogens last

# CN(C)CN(C)/C=C/c1ccc(F)cc1

Energy above the relaxed shape: 9.206 eV

atom,x (Å),y (Å),z (Å),Fx (eV/Å),Fy (eV/Å),Fz (eV/Å)
C1,-0.592,1.531,4.085,1.456,3.298,4.259
N2,0.063,1.128,3.024,4.531,-3.515,-7.661
C3,-0.009,-0.435,2.683,-4.033,4.674,-1.059
C4,-0.276,1.898,1.765,-6.476,-2.686,3.274
N5,0.315,1.526,0.602,5.472,1.925,-1.302
C6,1.741,1.861,0.606,3.902,1.967,1.441
C7,0.111,0.574,-0.342,-16.873,7.327,12.142
C8,0.724,0.001,-1.124,4.917,-10.393,-13.510
C9,0.059,-1.053,-2.270,2.147,4.883,3.802
C10,0.923,-1.792,-2.903,5.692,-3.816,2.067
C11,0.440,-2.853,-3.675,7.045,-2.115,-1.076
C12,-0.783,-2.853,-4.005,-8.655,-0.066,-2.886
F13,-1.364,-3.786,-4.908,1.248,1.062,1.417
C14,-1.769,-1.818,-3.545,1.038,-6.304,-4.523
C15,-1.226,-1.043,-2.726,-1.973,9.017,6.742
H16,-0.318,2.614,4.276,-0.940,-0.787,-0.307
H17,-0.170,1.093,4.956,0.332,-0.750,1.051
H18,-1.585,1.344,4.123,-3.822,-0.240,-0.099
H19,0.131,-0.942,3.544,1.720,-1.745,2.528
H20,-1.152,-0.564,2.617,1.127,-0.095,-0.723
H21,0.451,-0.718,1.741,0.322,0.069,0.497
H22,-0.340,2.971,2.076,0.488,-0.769,-0.852
H23,-1.589,1.468,1.615,2.963,1.527,0.010
H24,2.220,2.324,-0.383,-1.447,-1.602,1.589
H25,2.451,0.972,1.042,-1.710,1.888,-1.315
H26,2.011,2.771,1.341,-1.088,-2.071,-1.254
H27,-1.233,0.439,-0.273,3.657,-0.080,-0.417
H28,1.710,0.167,-1.220,3.430,-0.037,-0.715
H29,2.056,-2.012,-2.393,-3.055,1.156,-1.802
H30,1.242,-3.612,-4.073,-2.063,1.389,0.686
H31,-2.760,-1.779,-3.877,-1.081,-0.136,-0.534
H32,-1.905,-0.061,-2.219,1.731,-2.974,-1.469

# CC(=O)C[C@H](N)C(=O)NCCF

Energy above the relaxed shape: 1.498 eV

atom,x (Å),y (Å),z (Å),Fx (eV/Å),Fy (eV/Å),Fz (eV/Å)
C1,1.736,0.906,-3.060,-4.647,1.768,0.725
C2,1.627,0.535,-1.575,-0.424,2.991,-3.142
O3,2.009,-0.523,-1.241,0.782,-2.917,1.780
C4,1.080,1.626,-0.706,0.629,-2.693,1.174
C5,0.551,1.085,0.600,2.985,-2.650,0.115
N6,1.611,0.485,1.501,-1.742,-0.189,-0.889
C7,-0.434,-0.002,0.345,-4.291,2.677,-5.541
O8,-1.218,0.146,-0.701,2.588,-0.529,2.708
N9,-0.695,-0.919,1.200,1.642,-1.164,2.546
C10,-1.652,-1.922,1.050,-1.921,-1.531,0.272
C11,-2.988,-1.524,1.732,0.499,0.291,-3.436
F12,-2.821,-1.471,3.053,0.143,0.547,1.612
H13,0.623,0.834,-3.501,2.056,0.389,1.156
H14,2.193,0.184,-3.593,2.111,-2.198,-1.510
H15,2.058,1.919,-3.287,0.189,-0.044,0.172
H16,0.374,2.150,-1.217,-2.069,1.332,-1.448
H17,1.888,2.259,-0.539,1.520,1.339,0.526
H18,0.105,1.856,1.105,-1.376,1.744,1.479
H19,2.229,-0.043,0.919,0.320,-0.387,-0.276
H20,2.138,1.179,1.945,0.768,1.217,0.703
H21,-0.074,-0.983,1.972,0.610,0.128,0.635
H22,-1.777,-2.049,-0.016,-0.499,-0.137,-0.239
H23,-1.365,-2.912,1.484,0.301,0.989,-0.241
H24,-3.313,-0.563,1.234,0.231,-0.687,1.146
H25,-3.718,-2.282,1.500,-0.404,-0.282,-0.029